## Bond lengths and angles of C[Si](C)(C)[C@@H]1CCC[C@H]2CCCC[C@H]21 (computed, gas phase, atoms numbered as in the SMILES, hydrogens last)

bond: length (Å)
C1-Si2: 1.872
Si2-C3: 1.873
Si2-C4: 1.871
Si2-C5: 1.879
C5-C6: 1.537
C6-C7: 1.523
C7-C8: 1.537
C8-C9: 1.536
C9-C10: 1.531
C10-C11: 1.527
C11-C12: 1.525
C12-C13: 1.525
C13-C14: 1.528
C14-C5: 1.555
C14-C9: 1.534
C1-H15: 1.091
C1-H16: 1.091
C1-H17: 1.091
C3-H18: 1.091
C3-H19: 1.091
C3-H20: 1.091
C4-H21: 1.091
C4-H22: 1.091
C4-H23: 1.091
C5-H24: 1.098
C6-H25: 1.095
C6-H26: 1.091
C7-H27: 1.093
C7-H28: 1.091
C8-H29: 1.092
C8-H30: 1.091
C9-H31: 1.095
C10-H32: 1.095
C10-H33: 1.093
C11-H34: 1.091
C11-H35: 1.093
C12-H36: 1.091
C12-H37: 1.095
C13-H38: 1.095
C13-H39: 1.093
C14-H40: 1.099

angle: value (degrees)
C1-Si2-C3: 109.6
C1-Si2-C4: 109.3
C1-Si2-C5: 109.1
C3-Si2-C4: 109.3
C3-Si2-C5: 109.3
C4-Si2-C5: 110.3
Si2-C5-C6: 112.5
Si2-C5-C14: 111.1
C6-C5-C14: 112.5
C5-C6-C7: 110.4
C6-C7-C8: 111.1
C7-C8-C9: 113.1
C8-C9-C10: 111.7
C8-C9-C14: 112.6